# Isomers of C10H11NO2, calculated (gas phase, 298.15 K, from a machine-learned potential, ±1 kJ/mol)

isomer,relative enthalpy (kJ/mol)
Cc1ccc([C@H]2C[C@@H]2[N+](=O)[O-])cc1,0
Cc1ccc([C@H]2C[C@H]2[N+](=O)[O-])cc1,8